Bonds broken and formed, computed (gas phase, 298.15 K, bond dissociation enthalpies in kJ/mol, machine-learned potential, ±2 kJ/mol)

Nc1ccc(C(O)C(=O)CCCO)cc1 + hydrogen bromide (Br) -> Nc1ccc(Br)cc1 + O=C(CO)CCCO: ΔH 41.2 kJ/mol
  broken: C-C in Nc1ccc(C(O)C(=O)CCCO)cc1 360.8, Br-H in hydrogen bromide (Br) 364.7
  formed: C-Br in Nc1ccc(Br)cc1 347.1, C-H in O=C(CO)CCCO 337.2

O=C(CBr)C(O)Cl + chloromethane (CCl) -> CC(O)C(=O)CBr + chlorine (ClCl): ΔH 85.7 kJ/mol
  broken: C-Cl in O=C(CBr)C(O)Cl 276.2, C-Cl in chloromethane (CCl) 349.7
  formed: C-C in CC(O)C(=O)CBr 298.2, Cl-Cl in chlorine (ClCl) 242.0

O=C(CBr)C(O)c1cccs1 + chlorine (ClCl) -> hydrogen chloride (Cl) + O=C(CBr)C(O)c1cc(Cl)cs1: ΔH -114.8 kJ/mol
  broken: H-C in O=C(CBr)C(O)c1cccs1 483.8, Cl-Cl in chlorine (ClCl) 242.0
  formed: H-Cl in hydrogen chloride (Cl) 431.1, C-Cl in O=C(CBr)C(O)c1cc(Cl)cs1 409.5